**Geometry, calculated (isolated molecules, Å, at the energy minimum)**

**COC(CB(O)O)(OC)c1ccccc1, C10H15BO4**

Rotational constants (GHz): 0.739, 0.530, 0.410

30
C10H15BO4
C -2.4338 -0.5782 -1.1323
H 1.2365 0.6284 -1.8742
H -3.0068 -0.0629 -0.3606
C 0.6695 -1.7851 -0.6787
H -0.9066 3.2013 -0.1024
O -1.0317 1.2192 0.5350
C -1.6469 2.4265 0.1022
C 0.7396 1.2642 -1.1425
H 3.6052 2.5386 0.0517
H -3.0444 -0.6966 -2.0220
C 0.5523 -2.2189 2.0577
C 1.1530 -2.9711 -0.1441
H -0.3751 -0.2869 2.1691
H 0.5015 -2.3832 3.1249
H 0.6375 1.8562 1.3855
O 1.5382 2.1267 1.1694
C 0.1216 -0.8039 0.1497
C -0.3918 0.4731 -0.4988
B 1.8082 1.8586 -0.1378
C 1.0982 -3.1902 1.2297
H 0.2995 2.0823 -1.7199
O -1.3036 0.1846 -1.5313
O 3.0446 2.1554 -0.6266
H -2.2491 2.2598 -0.7892
H 0.6983 -1.6221 -1.7477
H -2.2835 2.7504 0.9202
H 1.5713 -3.7236 -0.7975
C 0.0623 -1.0306 1.5209
H 1.4752 -4.1124 1.6483
H -2.1392 -1.5595 -0.7584

**COC(CBr)(OC)[C@H]1CO1, C6H11BrO3**

Rotational constants (GHz): 1.379, 0.716, 0.537

21
C6H11BrO3
H -0.2435 -1.7699 -1.7099
C -2.2749 0.9914 0.5050
H -1.6391 -0.7491 -1.3423
H -2.5995 -0.0335 0.6168
H 1.7975 -0.6163 1.4624
O -1.4582 1.4679 1.5737
C 1.0648 0.1814 1.4927
H -1.5660 -2.4102 -0.7113
O 0.8917 0.4134 -0.9478
H 0.4303 0.0833 2.3649
Br 2.0321 1.8463 1.6787
C -0.9831 -1.5251 -0.9486
O -0.3608 -1.1267 0.2657
C -0.8540 1.2708 0.2984
C 0.1974 0.1695 0.2394
H 1.8765 -1.4217 -0.9008
H -3.0077 1.6990 0.1387
C 2.0587 -0.3731 -1.1404
H 2.3155 -0.2823 -2.1911
H -0.5620 2.1812 -0.2089
H 2.8842 0.0035 -0.5352

**COC(CBr)(OC)[N+](=O)[O-], C4H8BrNO4**

Rotational constants (GHz): 1.547, 0.593, 0.575

18
C4H8BrNO4
C 0.1766 -0.1768 0.2536
H 1.9518 -0.8163 1.2631
H -2.1663 -1.4713 0.1343
H 2.2616 0.3356 -0.0497
H -0.5276 2.3473 -1.6435
N 0.3230 -1.2573 -0.9149
H 1.0268 2.2012 -0.7986
O -0.5641 -1.2999 -1.7473
O -0.5397 -0.7744 1.2405
C 0.2009 1.6500 -1.2466
H -2.3197 -1.4147 1.9077
H -2.4110 0.0885 0.9568
H 0.5584 1.0112 -2.0543
O -0.4902 0.8890 -0.2591
C -1.9536 -0.8930 1.0312
C 1.5891 0.0675 0.7564
Br 1.5989 1.5187 2.0298
O 1.2852 -2.0053 -0.8592

**COC(CBr)(OC)c1ccc(C)cc1, C11H15BrO2**

Rotational constants (GHz): 0.688, 0.379, 0.291

29
C11H15BrO2
C -1.6424 1.4952 -1.0966
H -1.7050 0.8251 0.9455
H -2.5430 2.2799 -3.5003
C 0.2214 -2.7256 0.2825
H -0.2323 -2.3413 -0.6317
O -0.3509 -0.6670 2.1083
H -0.8727 -1.4569 3.8823
H 0.6129 -2.1528 3.1995
O 1.1857 -1.8177 0.7990
H 0.8546 0.8502 -3.2734
H -0.5623 -2.9222 1.0137
H -1.1013 1.8333 -4.4159
C 0.6617 -0.5529 1.1524
Br 1.5086 1.9104 2.3870
H 0.7602 -3.6429 0.0656
H 0.6334 -0.5259 3.9339
C -1.4547 2.2743 -3.4856
C -0.9334 1.5206 -2.2950
C 1.9110 0.1613 1.6727
C -1.1484 0.8300 0.0211
C 0.2890 0.8502 -2.3506
H 2.6131 0.3047 0.8597
H -1.1190 3.3117 -3.4621
H 1.7283 -0.3478 -1.3061
C 0.0453 -1.2336 3.3474
C 0.7862 0.1812 -1.2405
H -2.5957 2.0045 -1.0338
H 2.3789 -0.4121 2.4653
C 0.0708 0.1659 -0.0443

**COC(CBr)(OC)c1ccc(Cl)cc1, C10H12BrClO2**

Rotational constants (GHz): 0.675, 0.279, 0.226

26
C10H12BrClO2
C -1.0765 -1.4117 -0.2621
O 0.9891 1.4369 0.6747
H 2.7579 0.6992 -0.9082
H 1.3138 1.1241 -1.8478
C 2.6753 -0.7935 1.2550
C -2.3800 -1.6718 -0.6724
C 0.3014 1.5261 1.9165
H -0.7634 1.3248 1.7951
H 0.7140 0.8276 2.6435
H -0.9428 1.9017 -0.9309
H 0.4431 2.5446 2.2639
C -0.5522 -0.1269 -0.3553
H 2.7871 -1.4903 2.0796
C 1.7618 0.3817 -1.1971
O 1.3103 -0.8567 0.8675
H -0.4632 -2.2080 0.1297
Br 1.9521 -1.2378 -2.2320
C -1.3445 0.8992 -0.8674
Cl -4.7764 -0.9550 -1.6872
H 3.3289 -1.1011 0.4375
H -3.2674 1.4466 -1.6685
C -3.1529 -0.6364 -1.1763
H 2.9452 0.2092 1.5874
C -2.6477 0.6537 -1.2773
C 0.8799 0.1810 0.0383
H -2.7929 -2.6673 -0.6060

**COC(CBr)(OC)c1ccc(F)cc1, C10H12BrFO2**

Rotational constants (GHz): 0.691, 0.368, 0.284

26
C10H12BrFO2
H 1.0772 0.3481 -3.7987
H -1.0418 0.9019 3.2383
C 0.0349 1.9188 0.9939
Br -1.7875 2.5386 0.8330
H -1.0929 -0.8477 3.5123
H -2.0660 -0.8903 -0.1850
F -1.0731 -0.8524 -4.5617
C 0.6897 0.3837 -1.6719
H 1.3550 -1.7963 1.6842
H 2.9680 -1.2038 1.2215
H 0.3829 2.1908 1.9844
H 0.4750 -0.0355 3.3118
C 0.1508 0.4083 0.7747
C 1.9109 -1.1827 0.9758
O 1.5155 0.1806 1.0609
C -0.1945 0.0311 -0.6530
O -0.6819 -0.3396 1.6101
H 1.6185 0.8796 -1.4238
C -0.5683 -0.0503 2.9954
C -1.3805 -0.6211 -0.9730
H -2.5993 -1.4297 -2.5659
C -0.7862 -0.5620 -3.2819
H 0.6159 2.4421 0.2433
C -1.6842 -0.9240 -2.2967
H 1.7601 -1.5761 -0.0301
C 0.4019 0.0880 -2.9975